## Reaction thermochemistry (calculated, isolated molecules, 298.15 K, machine-learned potential, ±0.7 kcal/mol)

reaction	type	ΔH (kcal/mol)
NC(=O)c1c[nH]c2cc(O)ccc12 + O[N+](=O)[O-] -> NC(=O)c1c([N+](=O)[O-])[nH]c2cc(O)ccc12 + O	nitration of the aromatic ring with nitric acid	-28.7
C=CC(CCO)OC=N -> C=CC(CC=O)OC=N + [H][H]	loss of hydrogen from the alcohol	21.4